## Calculated bond strengths (isolated molecules, 298.15 K, some bonds left out, from a machine-learned potential, ±2 kJ/mol)

### C=CNC(=S)NP(C)C

bond	radicals formed	bond dissociation enthalpy (kJ/mol)
C-H	[CH]=CNC(=S)NP(C)C + hydrogen atom, [H]	471
C-H	C=[C]NC(=S)NP(C)C + hydrogen atom, [H]	457
C-H	[CH2]P(C)NC(=S)NC=C + hydrogen atom, [H]	412
N-H	C=C[N]C(=S)NP(C)C + hydrogen atom, [H]	381
C-N	vinyl radical, [CH]=C + CP(C)NC([NH])=S	378
N-H	C=CNC(=S)[N]P(C)C + hydrogen atom, [H]	360
C-N	C=CN[C]=S + CP(C)[NH]	346
C-N	C=C[NH] + CP(C)N[C]=S	334
N-P	C=CNC([NH])=S + C[P]C	317
C-P	C=CNC(=S)N[P]C + methyl radical, [CH3]	303

### O=C1NC(=O)C(Oc2ccccc2)C1CCO

bond	radicals formed	bond dissociation enthalpy (kJ/mol)
C-H	O=C1NC(=O)C(Oc2cc[c]cc2)C1CCO + hydrogen atom, [H]	476
C-H	O=C1NC(=O)C(Oc2[c]cccc2)C1CCO + hydrogen atom, [H]	475
C-H	O=C1NC(=O)C(Oc2c[c]ccc2)C1CCO + hydrogen atom, [H]	472
O-H	[O]CCC1C(=O)NC(=O)C1Oc1ccccc1 + hydrogen atom, [H]	445
C-O	[O]C1C(=O)NC(=O)C1CCO + phenyl radical, [c]1ccccc1	429
C-H	O=C1NC(=O)C(Oc2ccccc2)C1[CH]CO + hydrogen atom, [H]	418
C-O	[CH2]CC1C(=O)NC(=O)C1Oc1ccccc1 + hydroxyl radical, [OH]	401
C-H	O=C1NC(=O)C(Oc2ccccc2)C1C[CH]O + hydrogen atom, [H]	400
C-H	O=C1NC(=O)C(Oc2ccccc2)[C]1CCO + hydrogen atom, [H]	388
C-C	O=C1[CH]C(Oc2ccccc2)C(=O)N1 + [CH2]CO	373
C-C	[CH2]C1C(=O)NC(=O)C1Oc1ccccc1 + [CH2]O	373
C-H	O=C1NC(=O)C(CCO)[C]1Oc1ccccc1 + hydrogen atom, [H]	372
C-O	O=C1[CH]C(CCO)C(=O)N1 + phenoxy radical, [O]c1ccccc1	248

### CSCC=CCC#N

bond	radicals formed	bond dissociation enthalpy (kJ/mol)
C-H	CSCC=[C]CC#N + hydrogen atom, [H]	463
C-H	CSC[C]=CCC#N + hydrogen atom, [H]	455
C-C	[CH2]C=CCSC + [C]#N	440
C-C	[CH2]SC + [CH]=CCC#N	398
C-H	[CH2]SCC=CCC#N + hydrogen atom, [H]	394
C-C	[CH]=CCSC + [CH2]C#N	394
C-H	CS[CH]C=CCC#N + hydrogen atom, [H]	347
C-H	CSCC=C[CH]C#N + hydrogen atom, [H]	338
C-S	methyl radical, [CH3] + N#CCC=CC[S]	313
C-S	C[S] + [CH2]C=CCC#N	249

### CS(=O)(=O)C(=O)C=CC(O)c1cccs1

bond	radicals formed	bond dissociation enthalpy (kJ/mol)
C-H	CS(=O)(=O)C(=O)C=CC(O)c1cc[c]s1 + hydrogen atom, [H]	492
C-H	CS(=O)(=O)C(=O)C=CC(O)c1c[c]cs1 + hydrogen atom, [H]	485
C-H	CS(=O)(=O)C(=O)C=CC(O)c1[c]ccs1 + hydrogen atom, [H]	484
C-H	CS(=O)(=O)C(=O)[C]=CC(O)c1cccs1 + hydrogen atom, [H]	465
C-H	CS(=O)(=O)C(=O)C=[C]C(O)c1cccs1 + hydrogen atom, [H]	462
O-H	CS(=O)(=O)C(=O)C=CC([O])c1cccs1 + hydrogen atom, [H]	452
C-H	[CH2]S(=O)(=O)C(=O)C=CC(O)c1cccs1 + hydrogen atom, [H]	441
C-C	[CH]=CC(=O)S(C)(=O)=O + O[CH]c1cccs1	362
C-C	CS(=O)(=O)C(=O)C=C[CH]O + [c]1cccs1	323
C-O	CS(=O)(=O)C(=O)C=C[CH]c1cccs1 + hydroxyl radical, [OH]	295
C-S	methyl radical, [CH3] + O=C(C=CC(O)c1cccs1)[S](=O)=O	290
C-H	CS(=O)(=O)C(=O)C=C[C](O)c1cccs1 + hydrogen atom, [H]	287
C-S	C[S](=O)=O + O=[C]C=CC(O)c1cccs1	247

### CN(C)CC(C)(CO)c1cc(OC(=O)Oc2ncsn2)ncn1

bond	radicals formed	bond dissociation enthalpy (kJ/mol)
C-H	CN(C)CC(C)(CO)c1cc(OC(=O)Oc2n[c]sn2)ncn1 + hydrogen atom, [H]	475
C-H	CN(C)CC(C)(CO)c1[c]c(OC(=O)Oc2ncsn2)ncn1 + hydrogen atom, [H]	469
C-H	CN(C)CC(C)(CO)c1cc(OC(=O)Oc2ncsn2)n[c]n1 + hydrogen atom, [H]	458
O-H	CN(C)CC(C)(C[O])c1cc(OC(=O)Oc2ncsn2)ncn1 + hydrogen atom, [H]	447
C-H	[CH2]C(CO)(CN(C)C)c1cc(OC(=O)Oc2ncsn2)ncn1 + hydrogen atom, [H]	425
C-O	CN(C)CC(C)(CO)c1c[c]ncn1 + [O]C(=O)Oc1ncsn1	417
C-O	CN(C)CC(C)(CO)c1cc(OC([O])=O)ncn1 + [c]1ncsn1	416
C-C	C[C](CO)CN(C)C + O=C(Oc1c[c]ncn1)Oc1ncsn1	407
C-O	[CH2]C(C)(CN(C)C)c1cc(OC(=O)Oc2ncsn2)ncn1 + hydroxyl radical, [OH]	404
C-H	CN(C)CC(C)([CH]O)c1cc(OC(=O)Oc2ncsn2)ncn1 + hydrogen atom, [H]	396
C-H	CN(C)[CH]C(C)(CO)c1cc(OC(=O)Oc2ncsn2)ncn1 + hydrogen atom, [H]	391
C-H	[CH2]N(C)CC(C)(CO)c1cc(OC(=O)Oc2ncsn2)ncn1 + hydrogen atom, [H]	385
C-O	CN(C)CC(C)(CO)c1cc([O])ncn1 + O=[C]Oc1ncsn1	353
C-N	C[N]C + [CH2]C(C)(CO)c1cc(OC(=O)Oc2ncsn2)ncn1	329
C-N	methyl radical, [CH3] + C[N]CC(C)(CO)c1cc(OC(=O)Oc2ncsn2)ncn1	321
C-C	CN(C)C[C](CO)c1cc(OC(=O)Oc2ncsn2)ncn1 + methyl radical, [CH3]	321
C-O	CN(C)CC(C)(CO)c1cc(O[C]=O)ncn1 + [O]c1ncsn1	320
C-C	C[C](CN(C)C)c1cc(OC(=O)Oc2ncsn2)ncn1 + [CH2]O	312
C-C	[CH2]N(C)C + C[C](CO)c1cc(OC(=O)Oc2ncsn2)ncn1	287

### N#CC(N)(Cc1ccncc1)C1CO1

bond	radicals formed	bond dissociation enthalpy (kJ/mol)
C-H	N#CC(N)(Cc1[c]cncc1)C1CO1 + hydrogen atom, [H]	475
C-C	[C]#N + N[C](Cc1ccncc1)C1CO1	450
C-H	N#CC(N)(Cc1c[c]ncc1)C1CO1 + hydrogen atom, [H]	450
C-H	N#CC(N)(Cc1ccncc1)C1[CH]O1 + hydrogen atom, [H]	440
C-C	[CH2]C(N)(C#N)C1CO1 + [c]1ccncc1	438
C-H	N#CC(N)(Cc1ccncc1)[C]1CO1 + hydrogen atom, [H]	437
N-H	N#CC([NH])(Cc1ccncc1)C1CO1 + hydrogen atom, [H]	435
C-H	N#CC(N)([CH]c1ccncc1)C1CO1 + hydrogen atom, [H]	391
C-C	N#C[C](N)Cc1ccncc1 + [CH]1CO1	336
C-N	N#C[C](Cc1ccncc1)C1CO1 + amino radical, [NH2]	325
C-C	N#C[C](N)C1CO1 + [CH2]c1ccncc1	255

### O=C(Oc1cncc(B(O)O)c1)N1CCC2CCC2C1

bond	radicals formed	bond dissociation enthalpy (kJ/mol)
B-O	O=C(Oc1cncc([B]O)c1)N1CCC2CCC2C1 + hydroxyl radical, [OH]	621
C-B	O=C(Oc1c[c]cnc1)N1CCC2CCC2C1 + O[B]O	489
O-H	[O]B(O)c1cncc(OC(=O)N2CCC3CCC3C2)c1 + hydrogen atom, [H]	482
C-H	O=C(Oc1[c]c(B(O)O)cnc1)N1CCC2CCC2C1 + hydrogen atom, [H]	478
C-H	O=C(Oc1[c]ncc(B(O)O)c1)N1CCC2CCC2C1 + hydrogen atom, [H]	451
C-H	O=C(Oc1cn[c]c(B(O)O)c1)N1CCC2CCC2C1 + hydrogen atom, [H]	442
C-H	O=C(Oc1cncc(B(O)O)c1)N1CCC2CC[C]2C1 + hydrogen atom, [H]	423
C-H	O=C(Oc1cncc(B(O)O)c1)N1CC[C]2CCC2C1 + hydrogen atom, [H]	417
C-H	O=C(Oc1cncc(B(O)O)c1)N1CCC2C[CH]C2C1 + hydrogen atom, [H]	416
C-N	O=[C]Oc1cncc(B(O)O)c1 + C1CC2CCC2C[N]1	415
C-H	O=C(Oc1cncc(B(O)O)c1)N1CCC2[CH]CC2C1 + hydrogen atom, [H]	413
C-O	[O]C(=O)N1CCC2CCC2C1 + OB(O)c1c[c]cnc1	406
C-H	O=C(Oc1cncc(B(O)O)c1)N1C[CH]C2CCC2C1 + hydrogen atom, [H]	405
C-H	O=C(Oc1cncc(B(O)O)c1)N1[CH]C2CCC2CC1 + hydrogen atom, [H]	387
C-H	O=C(Oc1cncc(B(O)O)c1)N1[CH]CC2CCC2C1 + hydrogen atom, [H]	382
C-O	O=[C]N1CCC2CCC2C1 + [O]c1cncc(B(O)O)c1	313

### N=C=NC[N+](=O)[O-]

bond	radicals formed	bond dissociation enthalpy (kJ/mol)
N-H	[N]=C=NC[N+](=O)[O-] + hydrogen atom, [H]	396
C-H	N=C=N[CH][N+](=O)[O-] + hydrogen atom, [H]	362
C-N	[N]=C=N + [CH2][N+](=O)[O-]	308
C-N	[CH2]N=C=N + O=[N+][O-]	221